Reaction enthalpies from bond strengths, calculated (gas phase, 298.15 K, bond dissociation enthalpies in kcal/mol, from a machine-learned potential, ±0.6 kcal/mol):

CCCS(=O)(=O)NCOC(C)=O + C -> CC(C)=O + CCCS(=O)(=O)NCO
Broken: C-O in CCCS(=O)(=O)NCOC(C)=O 99.6, C-H in C 104.7
Formed: C-C in CC(C)=O 84.2, O-H in CCCS(=O)(=O)NCO 107.5
ΔH = 204.3 - 191.7 = 12.6 kcal/mol